# Vibrations (computed, gas phase, harmonic)

## C[Si](C)(C)C[C@@H](O)[C@@H](O)C(F)(F)F, C7H15F3O2Si

Vibrational wavenumbers, cm⁻¹: 30, 43, 74, 85, 118, 150, 156, 168, 176, 182, 194, 212, 225, 246, 254, 280, 318, 346, 383, 429, 479, 538, 541, 581, 614, 635, 678, 684, 703, 710, 727, 755, 791, 812, 825, 866, 868, 883, 930, 1035, 1112, 1126, 1152, 1165, 1203, 1238, 1282, 1287, 1289, 1294, 1297, 1329, 1365, 1428, 1436, 1440, 1458, 1460, 1463, 1465, 1472, 1474, 1482, 3024, 3026, 3026, 3027, 3063, 3077, 3084, 3105, 3107, 3109, 3111, 3113, 3122, 3750, 3812
Zero-point energy: 580.2 kJ/mol
Entropy at 298.15 K (vibrations below 60 cm^-1 counted as 60): 538.4 J/(mol K)
Rotational constants (GHz): 1.235, 0.362, 0.336

## C[Si](C)(C)C[C@@H](O)[C@H](O)C(F)(F)F, C7H15F3O2Si

Vibrational wavenumbers, cm⁻¹: 34, 43, 64, 83, 114, 150, 156, 165, 174, 179, 183, 205, 227, 238, 261, 283, 300, 322, 385, 416, 484, 536, 544, 584, 607, 674, 678, 689, 701, 711, 731, 752, 785, 818, 858, 867, 874, 887, 917, 1012, 1078, 1145, 1151, 1167, 1213, 1233, 1280, 1286, 1288, 1295, 1306, 1321, 1360, 1408, 1428, 1442, 1458, 1459, 1463, 1464, 1470, 1474, 1480, 3024, 3025, 3026, 3030, 3046, 3076, 3084, 3106, 3106, 3108, 3110, 3112, 3130, 3752, 3824
Zero-point energy: 579.7 kJ/mol
Entropy at 298.15 K (vibrations below 60 cm^-1 counted as 60): 542.2 J/(mol K)
Rotational constants (GHz): 1.406, 0.316, 0.309